# Calculated conformers (gas phase, atoms numbered as in the SMILES, hydrogens last, from a machine-learned potential, ±0.1 kcal/mol)

## C#CC(F)(F)c1ccncc1C(C)(C)CCc1cc[nH]n1

conformer  shape                                                                                                       ΔE (kcal/mol)
1          C2-C3-C6-C7 93°; C10-C11-C12-C13 -13°; C11-C12-C15-C16 60°; C12-C15-C16-C17 -176°; C15-C16-C17-C18 170°     0.00
2          C2-C3-C6-C7 92°; C10-C11-C12-C13 -134°; C11-C12-C15-C16 -46°; C12-C15-C16-C17 -172°; C15-C16-C17-C18 -138°  1.55
3          C2-C3-C6-C7 92°; C10-C11-C12-C13 -135°; C11-C12-C15-C16 172°; C12-C15-C16-C17 178°; C15-C16-C17-C18 70°     1.76
4          C2-C3-C6-C7 93°; C10-C11-C12-C13 -136°; C11-C12-C15-C16 -178°; C12-C15-C16-C17 -72°; C15-C16-C17-C18 -53°   1.84
5          C2-C3-C6-C7 94°; C10-C11-C12-C13 -139°; C11-C12-C15-C16 178°; C12-C15-C16-C17 177°; C15-C16-C17-C18 -64°    2.18

## C#CC(F)(F)c1nc(Br)c(F)c(F)c1Cl

conformer  shape             ΔE (kcal/mol)
1          C2-C3-C6-N7 0°    0.00
2          C2-C3-C6-N7 113°  0.26

## C#CC(F)(F)c1ncn(CO)n1

conformer  shape                                                      ΔE (kcal/mol)
1          C2-C3-C6-N7 59°; C8-N9-C10-O11 95°; N9-C10-O11-H17 67°     0.00
2          C2-C3-C6-N7 62°; C8-N9-C10-O11 -94°; N9-C10-O11-H17 -68°   0.01
3          C2-C3-C6-N7 -45°; C8-N9-C10-O11 -96°; N9-C10-O11-H17 -67°  0.05

## C#C/C(F)=C/[C@@H](O[C@@H]1CNCc2onnc21)c1nnnn1C(=O)O

conformer  shape                                                                                                                                ΔE (kcal/mol)
1          C3-C5-C6-O7 142°; C5-C6-O7-C8 -85°; C6-O7-C8-C9 169°; C5-C6-C17-N18 115°; N20-N21-C22-O23 -176°; hydrogen bond O24-H···N20 1.99 Å    0.00
2          C3-C5-C6-O7 108°; C5-C6-O7-C8 -67°; C6-O7-C8-C9 -76°; C5-C6-C17-N18 -9°; N20-N21-C22-O23 171°                                        0.27
3          C3-C5-C6-O7 139°; C5-C6-O7-C8 -154°; C6-O7-C8-C9 -171°; C5-C6-C17-N18 124°; N20-N21-C22-O23 -180°; hydrogen bond O24-H···N20 1.99 Å  0.62
4          C3-C5-C6-O7 122°; C5-C6-O7-C8 -91°; C6-O7-C8-C9 -161°; C5-C6-C17-N18 -10°; N20-N21-C22-O23 173°                                      0.69
5          C3-C5-C6-O7 -145°; C5-C6-O7-C8 -178°; C6-O7-C8-C9 167°; C5-C6-C17-N18 -88°; N20-N21-C22-O23 171°                                     1.13